Electron affinities of radicals (calculated, isolated molecules, 298.15 K, machine-learned potential, ±0.03 eV):

| radical | anion | electron affinity (eV) |
| --- | --- | --- |
| [O]C(=NO)C1CNCO1 | [O-]C(=NO)C1CNCO1 | 2.725 |
| [O]N=C(O)c1ccc(B(O)O)cc1CC(Cl)C(S)c1cn[nH]n1 | [O-]N=C(O)c1ccc(B(O)O)cc1CC(Cl)C(S)c1cn[nH]n1 | 3.315 |
| [O]C(=NO)c1ccc(B(O)O)cc1CC(Cl)C(S)c1cn[nH]n1 | [O-]C(=NO)c1ccc(B(O)O)cc1CC(Cl)C(S)c1cn[nH]n1 | 2.921 |
| [O]B(O)c1ccc(C(O)=NO)c(CC(Cl)C(S)c2cn[nH]n2)c1 | [O-]B(O)c1ccc(C(O)=NO)c(CC(Cl)C(S)c2cn[nH]n2)c1 | 3.479 |
| ON=C(O)c1ccc(B(O)O)cc1CC(Cl)C([S])c1cn[nH]n1 | ON=C(O)c1ccc(B(O)O)cc1CC(Cl)C([S-])c1cn[nH]n1 | 3.015 |
| ON=C(O)c1ccc(B(O)O)cc1CC(Cl)C(S)C1=N[N]N=C1 | ON=C(O)c1ccc(B(O)O)cc1CC(Cl)C(S)c1cn[n-]n1 | 4.196 |
| [O]N=C(c1csnn1)C(F)F | [O-]N=C(c1csnn1)C(F)F | 2.843 |
| [O]N=C(c1nnns1)C(COCn1ccnn1)C1CO1 | [O-]N=C(c1nnns1)C(COCn1ccnn1)C1CO1 | 3.461 |